Calculated geometry of O=C(O)C/N=C/CCl, C4H6ClNO2 (isolated molecules, Å, at the energy minimum)

14
C4H6ClNO2
H 1.1538 -2.3088 0.4263
H -0.6412 1.6924 1.2358
C -2.1201 1.1091 -0.1458
H 1.7093 0.5893 -0.4954
O -2.6441 -0.1183 -0.0477
C -0.6555 1.2172 0.2532
C 1.8319 -1.5509 0.0514
O -2.7591 2.0595 -0.4944
C 1.1433 -0.2329 -0.0505
N -0.0457 -0.0947 0.3641
H -0.1542 1.8804 -0.4536
Cl 2.4000 -2.0469 -1.5652
H -1.9299 -0.7116 0.2354
H 2.7116 -1.4836 0.6864

Rotational constants (GHz): 4.727, 0.589, 0.576